**Calculated bond dissociation enthalpies (gas phase, 298.15 K, ±0.5 kcal/mol)**

**CP(CNCc1cnnc2nn[nH]c12)c1cnnnc1**

| bond | radicals formed | bond dissociation enthalpy (kcal/mol) |
| --- | --- | --- |
| C-P | C[P]c1cnnnc1 + [CH2]NCc1cnnc2nn[nH]c12 | 61.7 |
| C-N | CP(C[NH])c1cnnnc1 + [CH2]c1cnnc2nn[nH]c12 | 70.3 |
| C-P | methyl radical, [CH3] + c1nnncc1[P]CNCc1cnnc2nn[nH]c12 | 72.4 |
| C-N | [CH2]P(C)c1cnnnc1 + [NH]Cc1cnnc2nn[nH]c12 | 76.9 |
| C-H | CP(CN[CH]c1cnnc2nn[nH]c12)c1cnnnc1 + hydrogen atom, [H] | 80.4 |
| C-P | C[P]CNCc1cnnc2nn[nH]c12 + [c]1cnnnc1 | 83.2 |
| C-H | CP([CH]NCc1cnnc2nn[nH]c12)c1cnnnc1 + hydrogen atom, [H] | 87.6 |
| N-H | CP(C[N]Cc1cnnc2nn[nH]c12)c1cnnnc1 + hydrogen atom, [H] | 92.6 |
| C-H | [CH2]P(CNCc1cnnc2nn[nH]c12)c1cnnnc1 + hydrogen atom, [H] | 96.4 |
| C-C | [CH2]NCP(C)c1cnnnc1 + [c]1cnnc2nn[nH]c12 | 97.4 |
| C-H | CP(CNCc1cnnc2nn[nH]c12)c1[c]nnnc1 + hydrogen atom, [H] | 105.2 |
| N-H | CP(CNCc1cnnc2c1[N]N=N2)c1cnnnc1 + hydrogen atom, [H] | 106.4 |
| C-H | CP(CNCc1[c]nnc2nn[nH]c12)c1cnnnc1 + hydrogen atom, [H] | 110.0 |

**CP(CNO)C1(N)CSCN1**

| bond | radicals formed | bond dissociation enthalpy (kcal/mol) |
| --- | --- | --- |
| N-O | CP(C[NH])C1(N)CSCN1 + hydroxyl radical, [OH] | 63.8 |
| C-N | [CH2]P(C)C1(N)CSCN1 + [NH]O | 65.9 |
| C-P | C[P]CNO + N[C]1CSCN1 | 67.5 |
| C-P | C[P]C1(N)CSCN1 + [CH2]NO | 69.9 |
| C-P | methyl radical, [CH3] + NC1([P]CNO)CSCN1 | 76.0 |
| O-H | CP(CN[O])C1(N)CSCN1 + hydrogen atom, [H] | 77.4 |
| C-N | CP(CNO)[C]1CSCN1 + amino radical, [NH2] | 80.1 |
| N-H | CP(C[N]O)C1(N)CSCN1 + hydrogen atom, [H] | 82.0 |
| C-H | CP([CH]NO)C1(N)CSCN1 + hydrogen atom, [H] | 90.3 |
| C-H | CP(CNO)C1(N)[CH]SCN1 + hydrogen atom, [H] | 91.4 |
| C-H | CP(CNO)C1(N)CS[CH]N1 + hydrogen atom, [H] | 91.6 |
| C-H | [CH2]P(CNO)C1(N)CSCN1 + hydrogen atom, [H] | 97.2 |
| N-H | CP(CNO)C1(N)CSC[N]1 + hydrogen atom, [H] | 97.9 |
| N-H | CP(CNO)C1([NH])CSCN1 + hydrogen atom, [H] | 101.1 |

**CP(CNO)c1nnn[nH]1**

| bond | radicals formed | bond dissociation enthalpy (kcal/mol) |
| --- | --- | --- |
| N-O | CP(C[NH])c1nnn[nH]1 + hydroxyl radical, [OH] | 60.9 |
| C-P | C[P]c1nnn[nH]1 + [CH2]NO | 67.2 |
| C-N | [CH2]P(C)c1nnn[nH]1 + [NH]O | 68.1 |
| O-H | CP(CN[O])c1nnn[nH]1 + hydrogen atom, [H] | 74.0 |
| C-P | methyl radical, [CH3] + ONC[P]c1nnn[nH]1 | 74.1 |
| N-H | CP(C[N]O)c1nnn[nH]1 + hydrogen atom, [H] | 81.2 |
| C-H | CP([CH]NO)c1nnn[nH]1 + hydrogen atom, [H] | 90.0 |
| C-H | [CH2]P(CNO)c1nnn[nH]1 + hydrogen atom, [H] | 98.8 |
| C-P | C[P]CNO + [c]1nnn[nH]1 | 99.7 |
| N-H | CP(CNO)C1=NN=N[N]1 + hydrogen atom, [H] | 104.1 |